A relaxed molecule, computed positions (Å). Atoms in the order of the SMILES, hydrogens last

CC/C=C/C(=O)N=[N+]=[N-]:

16
CC/C=C/C(=O)N=[N+]=[N-]
C -1.216 0.539 2.101
C -0.635 1.549 1.127
C 0.048 0.968 -0.067
C 0.185 -0.333 -0.334
C 0.889 -0.760 -1.554
O 1.374 -0.033 -2.389
N 0.933 -2.186 -1.641
N 1.530 -2.567 -2.670
N 2.051 -2.998 -3.567
H -0.440 -0.113 2.501
H -1.691 1.047 2.938
H -1.966 -0.087 1.618
H -1.420 2.220 0.768
H 0.081 2.199 1.639
H 0.473 1.666 -0.781
H -0.197 -1.111 0.310

Bonds of each atom but hydrogen, with their lengths:
C1: C2 1.519, H10 1.090, H11 1.088, H12 1.090
C2: C1 1.519, C3 1.493, H13 1.093, H14 1.094
C3: C2 1.493, C4 1.335, H15 1.085
C4: C3 1.335, C5 1.472, H16 1.080
C5: C4 1.472, O6 1.209, N7 1.429
O6: C5 1.209
N7: C5 1.429, N8 1.249
N8: N7 1.249, N9 1.123
N9: N8 1.123